Proton affinities, computed (gas phase, 298.15 K, ±2 kJ/mol):

C#CCN=C=S

ion formed: atom, proton affinity (kJ/mol)
C#CC[NH+]=C=S: N, 803.2
C#CCN=C=[SH+]: S, 782.7

NCCOC(=O)C(O)F

[NH3+]CCOC(=O)C(O)F: N, 908.0

FCC(Br)COC(F)(F)F

FCC(Br)C[OH+]C(F)(F)F: O, 711.7

NCCc1cccc(-c2ccc(N)cc2)c1

Nc1ccc(-c2cccc(CC[NH3+])c2)cc1: N, 949.8
NCCc1cccc(-c2ccc([NH3+])cc2)c1: N, 892.8